Acidities (calculated, gas phase, 298.15 K, ±2 kJ/mol):

C=C(C=CF)B(O)O:

ion formed	atom	deprotonation enthalpy (kJ/mol)
C=C(C=CF)B([O-])O	O	1464

NC(=O)n1cnc(Cl)n1:

ion formed	atom	deprotonation enthalpy (kJ/mol)
[NH-]C(=O)n1cnc(Cl)n1	N	1422

NCN=CCBr:

ion formed	atom	deprotonation enthalpy (kJ/mol)
[NH-]CN=CCBr	N	1616

CC(=O)NC1CC(=O)NC1=O:

ion formed	atom	deprotonation enthalpy (kJ/mol)
CC(=O)NC1CC(=O)[N-]C1=O	N	1400
CC(=O)[N-]C1CC(=O)NC1=O	N	1445
CC(=O)N[C-]1CC(=O)NC1=O	C	1456
CC(=O)NC1[CH-]C(=O)NC1=O	C	1466
[CH2-]C(=O)NC1CC(=O)NC1=O	C	1528

CSC(CCN)C(=O)NCCl:

ion formed	atom	deprotonation enthalpy (kJ/mol)
CSC(CCN)C(=O)[N-]CCl	N	1447
CS[C-](CCN)C(=O)NCCl	C	1452

O=C(NCc1ccccc1)c1cccc(Cl)c1:

ion formed	atom	deprotonation enthalpy (kJ/mol)
O=C([N-]Cc1ccccc1)c1cccc(Cl)c1	N	1441

CS(=O)c1ccc(N)o1:

ion formed	atom	deprotonation enthalpy (kJ/mol)
CS(=O)c1ccc([NH-])o1	N	1449
[CH2-]S(=O)c1ccc(N)o1	C	1558

CC(C)(C)COC(=O)c1cccc(N)c1:

ion formed	atom	deprotonation enthalpy (kJ/mol)
CC(C)(C)COC(=O)c1cccc([NH-])c1	N	1510